Bond strengths (calculated, isolated molecules, 298.15 K, ±0.5 kcal/mol)

COP(=O)(CC(O)C[N+](=O)[O-])OC

bond,radicals formed,bond dissociation enthalpy (kcal/mol)
O-H,COP(=O)(CC([O])C[N+](=O)[O-])OC + [H],111.4
O-P,C[O] + CO[P](=O)CC(O)C[N+](=O)[O-],110.2
C-H,COP(=O)([CH]C(O)C[N+](=O)[O-])OC + [H],100.7
C-H,[CH2]OP(=O)(CC(O)C[N+](=O)[O-])OC + [H],99.4
C-H,COP(=O)(CC(O)[CH][N+](=O)[O-])OC + [H],97.7
C-O,COP(=O)(C[CH]C[N+](=O)[O-])OC + [OH],96.4
C-P,CO[P](=O)OC + [CH2]C(O)C[N+](=O)[O-],94.6
C-O,[CH3] + COP([O])(=O)CC(O)C[N+](=O)[O-],93.2
C-H,COP(=O)(C[C](O)C[N+](=O)[O-])OC + [H],91.3
C-C,[CH2]P(=O)(OC)OC + O=[N+]([O-])C[CH]O,88.2
C-C,COP(=O)(C[CH]O)OC + [CH2][N+](=O)[O-],86.4
C-N,[CH2]C(O)CP(=O)(OC)OC + O=[N+][O-],62.2

COP(=O)(OC)OCC(O)CC(C)(C)C

bond,radicals formed,bond dissociation enthalpy (kcal/mol)
O-P,CO[P](=O)OC + CC(C)(C)CC(O)C[O],114.8
O-P,C[O] + CO[P](=O)OCC(O)CC(C)(C)C,113.8
O-H,COP(=O)(OC)OCC([O])CC(C)(C)C + [H],109.0
C-H,[CH2]C(C)(C)CC(O)COP(=O)(OC)OC + [H],102.2
C-H,COP(=O)(OC)O[CH]C(O)CC(C)(C)C + [H],100.4
C-H,[CH2]OP(=O)(OC)OCC(O)CC(C)(C)C + [H],100.2
C-H,COP(=O)(OC)OCC(O)[CH]C(C)(C)C + [H],99.6
C-O,COP(=O)(OC)OC[CH]CC(C)(C)C + [OH],98.3
C-O,COP([O])(=O)OC + [CH2]C(O)CC(C)(C)C,96.2
C-O,[CH3] + COP([O])(=O)OCC(O)CC(C)(C)C,92.3
C-C,[CH2]OP(=O)(OC)OC + CC(C)(C)C[CH]O,89.5
C-H,COP(=O)(OC)OC[C](O)CC(C)(C)C + [H],89.3
C-C,[CH2]C(O)COP(=O)(OC)OC + C[C](C)C,86.6
C-C,COP(=O)(OC)OCC(O)C[C](C)C + [CH3],85.4
C-C,COP(=O)(OC)OC[CH]O + [CH2]C(C)(C)C,81.8

COP(=O)(OC)OCC(O)CC(C)C

bond,radicals formed,bond dissociation enthalpy (kcal/mol)
O-P,C[O] + CO[P](=O)OCC(O)CC(C)C,114.1
O-P,CO[P](=O)OC + CC(C)CC(O)C[O],113.6
O-H,COP(=O)(OC)OCC([O])CC(C)C + [H],109.2
C-H,[CH2]C(C)CC(O)COP(=O)(OC)OC + [H],102.3
C-H,[CH2]OP(=O)(OC)OCC(O)CC(C)C + [H],100.3
C-H,COP(=O)(OC)O[CH]C(O)CC(C)C + [H],100.3
C-H,COP(=O)(OC)OCC(O)[CH]C(C)C + [H],99.3
C-O,COP(=O)(OC)OC[CH]CC(C)C + [OH],97.6
C-H,COP(=O)(OC)OCC(O)C[C](C)C + [H],95.1
C-O,COP([O])(=O)OC + [CH2]C(O)CC(C)C,94.7
C-O,[CH3] + COP([O])(=O)OCC(O)CC(C)C,92.0
C-H,COP(=O)(OC)OC[C](O)CC(C)C + [H],90.4
C-C,[CH2]OP(=O)(OC)OC + CC(C)C[CH]O,89.3
C-C,[CH2]C(O)COP(=O)(OC)OC + C[CH]C,87.8
C-C,C[CH]CC(O)COP(=O)(OC)OC + [CH3],87.3
C-C,COP(=O)(OC)OC[CH]O + [CH2]C(C)C,81.5

COP(=O)(OC)OCC(O)CF

bond,radicals formed,bond dissociation enthalpy (kcal/mol)
O-P,CO[P](=O)OC + [O]CC(O)CF,115.9
O-P,C[O] + CO[P](=O)OCC(O)CF,115.1
C-F,[CH2]C(O)COP(=O)(OC)OC + [F],113.9
O-H,COP(=O)(OC)OCC([O])CF + [H],111.4
C-H,COP(=O)(OC)OCC(O)[CH]F + [H],101.5
C-H,COP(=O)(OC)O[CH]C(O)CF + [H],101.0
C-H,[CH2]OP(=O)(OC)OCC(O)CF + [H],100.3
C-O,COP(=O)(OC)OC[CH]CF + [OH],100.2
C-O,COP([O])(=O)OC + [CH2]C(O)CF,95.1
C-O,[CH3] + COP([O])(=O)OCC(O)CF,94.0
C-H,COP(=O)(OC)OC[C](O)CF + [H],90.4
C-C,[CH2]OP(=O)(OC)OC + O[CH]CF,89.9
C-C,COP(=O)(OC)OC[CH]O + [CH2]F,84.8

CP(C)(=O)CC(O)CC(=O)O

bond,radicals formed,bond dissociation enthalpy (kcal/mol)
O-H,CP(C)(=O)CC([O])CC(=O)O + [H],112.0
O-H,CP(C)(=O)CC(O)CC([O])=O + [H],110.4
C-O,CP(C)(=O)CC(O)C[C]=O + [OH],109.8
C-H,[CH2]P(C)(=O)CC(O)CC(=O)O + [H],103.1
C-H,CP(C)(=O)[CH]C(O)CC(=O)O + [H],99.3
C-O,CP(C)(=O)C[CH]CC(=O)O + [OH],95.5
C-H,CP(C)(=O)CC(O)[CH]C(=O)O + [H],95.4
C-C,[CH2]C(O)CP(C)(C)=O + O=[C]O,95.2
C-H,CP(C)(=O)C[C](O)CC(=O)O + [H],92.1
C-C,[CH2]P(C)(C)=O + O=C(O)C[CH]O,89.7
C-P,C[P](C)=O + [CH2]C(O)CC(=O)O,88.9
C-P,[CH3] + C[P](=O)CC(O)CC(=O)O,87.7
C-C,CP(C)(=O)C[CH]O + [CH2]C(=O)O,82.2

CP(C)(=O)CC(O)CC(F)(F)F

bond,radicals formed,bond dissociation enthalpy (kcal/mol)
C-F,CP(C)(=O)CC(O)C[C](F)F + [F],127.1
O-H,CP(C)(=O)CC([O])CC(F)(F)F + [H],111.4
C-H,[CH2]P(C)(=O)CC(O)CC(F)(F)F + [H],103.1
C-H,CP(C)(=O)CC(O)[CH]C(F)(F)F + [H],102.6
C-C,[CH2]C(O)CP(C)(C)=O + F[C](F)F,101.8
C-H,CP(C)(=O)[CH]C(O)CC(F)(F)F + [H],99.9
C-O,CP(C)(=O)C[CH]CC(F)(F)F + [OH],96.9
C-H,CP(C)(=O)C[C](O)CC(F)(F)F + [H],91.3
C-C,[CH2]P(C)(C)=O + O[CH]CC(F)(F)F,90.6
C-P,C[P](C)=O + [CH2]C(O)CC(F)(F)F,90.2
C-P,[CH3] + C[P](=O)CC(O)CC(F)(F)F,87.9
C-C,CP(C)(=O)C[CH]O + [CH2]C(F)(F)F,87.1

CP(C)(=O)CC(O)CCN

bond,radicals formed,bond dissociation enthalpy (kcal/mol)
O-H,CP(C)(=O)CC([O])CCN + [H],108.8
C-H,[CH2]P(C)(=O)CC(O)CCN + [H],102.9
N-H,CP(C)(=O)CC(O)CC[NH] + [H],99.6
C-H,CP(C)(=O)CC(O)[CH]CN + [H],97.8
C-H,CP(C)(=O)[CH]C(O)CCN + [H],96.5
C-O,CP(C)(=O)C[CH]CCN + [OH],95.0
C-H,CP(C)(=O)CC(O)C[CH]N + [H],93.2
C-H,CP(C)(=O)C[C](O)CCN + [H],90.5
C-P,C[P](C)=O + [CH2]C(O)CCN,87.2
C-C,[CH2]P(C)(C)=O + NCC[CH]O,86.4
C-N,[CH2]CC(O)CP(C)(C)=O + [NH2],86.0
C-P,[CH3] + C[P](=O)CC(O)CCN,86.0
C-C,CP(C)(=O)C[CH]O + [CH2]CN,85.2
C-C,[CH2]C(O)CP(C)(C)=O + [CH2]N,83.8

CS(=O)(=O)CC(O)CBr

bond,radicals formed,bond dissociation enthalpy (kcal/mol)
O-H,CS(=O)(=O)CC([O])CBr + [H],110.4
C-H,[CH2]S(=O)(=O)CC(O)CBr + [H],104.5
C-H,CS(=O)(=O)[CH]C(O)CBr + [H],102.4
C-H,CS(=O)(=O)CC(O)[CH]Br + [H],100.5
C-O,CS(=O)(=O)C[CH]CBr + [OH],93.6
C-H,CS(=O)(=O)C[C](O)CBr + [H],88.6
C-C,[CH2]S(C)(=O)=O + O[CH]CBr,87.3
C-C,CS(=O)(=O)C[CH]O + [CH2]Br,84.2
C-S,C[S](=O)=O + [CH2]C(O)CBr,73.3
C-S,[CH3] + O=[S](=O)CC(O)CBr,73.2
C-Br,[CH2]C(O)CS(C)(=O)=O + [Br],72.2